**Computed proton affinities (isolated molecules, 298.15 K, from a machine-learned potential, ±0.4 kcal/mol)**

**N#CCCON=O**

ion formed,atom,proton affinity (kcal/mol)
[NH+]#CCCON=O,N,187.7

**N#Cc1ccc(CON=O)cc1**

ion formed,atom,proton affinity (kcal/mol)
[NH+]#Cc1ccc(CON=O)cc1,N,194.6

**NCON=O**

ion formed,atom,proton affinity (kcal/mol)
[NH3+]CON=O,N,206.4

**Nc1ccc(CON=O)cc1**

ion formed,atom,proton affinity (kcal/mol)
[NH3+]c1ccc(CON=O)cc1,N,208.5

**O=NOCC1CO1**

ion formed,atom,proton affinity (kcal/mol)
O=NOCC1C[OH+]1,O,192.1